Computed tautomeric equilibria (isolated molecules, 298.15 K, from a machine-learned potential, ±2 kJ/mol)

tautomer A,tautomer B,ΔH (A to B) (kJ/mol),ΔG (A to B) (kJ/mol),B at equilibrium (%)
O=C(O)CCCCC(F)(F)F,OC(O)=CCCCC(F)(F)F,104.8,106.9,<1
O=C(O)c1ccc(S)nc1,OC(O)=C1C=CC(=S)N=C1,161.1,161.1,<1
O=C(O)c1ccc(S)nc1,O=C(O)C1C=CC(=S)N=C1,133.1,132.6,<1
O=C(O)c1ccc(S)nc1,O=C(O)c1ccc(=S)[nH]c1,2.7,4.4,15
CC(=O)CC(=O)CCc1ccccc1,C=C(O)CC(O)=CCc1ccccc1,87.6,90.6,<1
CC(=O)CC(=O)CCc1ccccc1,CC(=O)CC(O)=CCc1ccccc1,36.2,38.0,<1
CC(=O)CC(=O)CCc1ccccc1,CC(O)=CC(=O)CCc1ccccc1,-13.9,-11.5,>99
CC(=O)CC(=O)CCc1ccccc1,C=C(O)C=C(O)CCc1ccccc1,65.4,67.9,<1